## Isomers (calculated, isolated molecules, 298.15 K)

### C9H18FNO (±0.02 eV)

isomer: enthalpy above the lowest of these (eV)
CN[C@@]1(O)CCCC[C@H](F)CC1: 0.000
CC[C@@H](F)[C@H]1OCCC[C@H]1CN: 0.072

### C10H19BN4O3 (±0.012 eV)

CNC(C)(C)[C@@H]1CC[C@@]1(Oc1ncn[nH]1)B(O)O: 0.000
CNC(C)(C)[C@@H]1CC[C@]1(Oc1ncn[nH]1)B(O)O: 0.055

### C8H16BrP (±0.02 eV)

CP(C)[C@@H](Br)CCC1CC1: 1.174
CP(C)[C@H]1CC[C@H](Br)CC1: 0.000
CP(C)CC[C@@H](Br)C1CC1: 1.116
CP(C)[C@@H]1CCC[C@H](Br)C1: 0.000

### C7H12O (±0.008 eV)

CO/C(C)=C\C1CC1: 0.077
CO/C(C)=C/C1CC1: 0.000

### C8H16OSi (±0.009 eV)

C/C=C\C(=O)C[Si](C)(C)C: 0.091
C/C=C/C(=O)C[Si](C)(C)C: 0.000

### C12H13NO (±0.01 eV)

C=C(C)c1cccc(/C=C\C(N)=O)c1: 0.154
C=C(C)c1cccc(/C=C/C(N)=O)c1: 0.000

### C5H4F3N3O (±0.01 eV)

FC(F)(F)O/C=C\c1cnn[nH]1: 0.000
FC(F)(F)O/C=C/c1cnn[nH]1: 0.149

### C7H12O2 (±0.008 eV)

CCC[C@@H](C=O)[C@@H]1CO1: 0.000
CCC[C@@H](C=O)[C@H]1CO1: 0.003